Computed conformers (gas phase, atoms numbered as in the SMILES, hydrogens last, ±0.004 eV)

**COC(=O)[C@@H]1C[C@H]1/C=C/c1ccccc1**

conformer: shape, ΔE (eV)
1: C1-O2-C3-O4 0°; O2-C3-C5-C6 -153°; C6-C7-C8-C9 -150°; C8-C9-C10-C11 167°, 0.000
2: C1-O2-C3-O4 0°; O2-C3-C5-C6 -149°; C6-C7-C8-C9 -21°; C8-C9-C10-C11 -14°, 0.040
3: C1-O2-C3-O4 0°; O2-C3-C5-C6 -148°; C6-C7-C8-C9 94°; C8-C9-C10-C11 14°, 0.055
4: C1-O2-C3-O4 -1°; O2-C3-C5-C6 33°; C6-C7-C8-C9 95°; C8-C9-C10-C11 13°, 0.105

**CC(=O)C[C@@H]1O[C@H]1C(C)(C)C**

1: C1-C2-C4-C5 178°; C2-C4-C5-O6 161°; O6-C7-C8-C9 169°, 0.000
2: C1-C2-C4-C5 86°; C2-C4-C5-O6 -77°; O6-C7-C8-C9 170°, 0.008
3: C1-C2-C4-C5 -94°; C2-C4-C5-O6 36°; O6-C7-C8-C9 -72°, 0.022
4: C1-C2-C4-C5 -31°; C2-C4-C5-O6 -65°; O6-C7-C8-C9 -71°, 0.048

**O=C(CCCO)SCc1ccncc1**

1: O1-C2-C3-C4 -27°; C2-C3-C4-C5 -77°; C3-C4-C5-O6 52°; C4-C5-O6-H21 49°; O1-C2-S7-C8 -4°, 0.000
2: O1-C2-C3-C4 23°; C2-C3-C4-C5 70°; C3-C4-C5-O6 61°; C4-C5-O6-H21 -178°; O1-C2-S7-C8 7°, 0.012
3: O1-C2-C3-C4 81°; C2-C3-C4-C5 -49°; C3-C4-C5-O6 -50°; C4-C5-O6-H21 80°; O1-C2-S7-C8 -1°; hydrogen bond O6-H···O1 2.15 Å, 0.023
4: O1-C2-C3-C4 -24°; C2-C3-C4-C5 -69°; C3-C4-C5-O6 -59°; C4-C5-O6-H21 -71°; O1-C2-S7-C8 -6°, 0.032
5: O1-C2-C3-C4 27°; C2-C3-C4-C5 76°; C3-C4-C5-O6 -53°; C4-C5-O6-H21 -49°; O1-C2-S7-C8 1°, 0.048

**C=CC(=C)c1c[nH]c2c1C[C@@](OCC(N)=O)(C(C)=O)CC2**

1: C1-C2-C3-C4 -171°; C2-C3-C5-C6 -126°; C10-C11-O12-C13 -176°; C11-O12-C13-C14 -164°; O12-C13-C14-N15 5°, 0.000
2: C1-C2-C3-C4 -168°; C2-C3-C5-C6 42°; C10-C11-O12-C13 -174°; C11-O12-C13-C14 104°; O12-C13-C14-N15 12°, 0.027
3: C1-C2-C3-C4 42°; C2-C3-C5-C6 -20°; C10-C11-O12-C13 64°; C11-O12-C13-C14 -111°; O12-C13-C14-N15 4°, 0.046
4: C1-C2-C3-C4 39°; C2-C3-C5-C6 -134°; C10-C11-O12-C13 62°; C11-O12-C13-C14 -108°; O12-C13-C14-N15 -13°, 0.103
5: C1-C2-C3-C4 -168°; C2-C3-C5-C6 43°; C10-C11-O12-C13 172°; C11-O12-C13-C14 -89°; O12-C13-C14-N15 167°, 0.137

**CC(=O)NCC[C@@H](C)C(C)C**

1: C1-C2-N4-C5 179°; C2-N4-C5-C6 -103°; N4-C5-C6-C7 64°; C5-C6-C7-C8 68°; C6-C7-C9-C10 -67°, 0.000
2: C1-C2-N4-C5 -179°; C2-N4-C5-C6 77°; N4-C5-C6-C7 64°; C5-C6-C7-C8 74°; C6-C7-C9-C10 72°, 0.023
3: C1-C2-N4-C5 -176°; C2-N4-C5-C6 78°; N4-C5-C6-C7 -172°; C5-C6-C7-C8 178°; C6-C7-C9-C10 176°, 0.032
4: C1-C2-N4-C5 -176°; C2-N4-C5-C6 76°; N4-C5-C6-C7 66°; C5-C6-C7-C8 78°; C6-C7-C9-C10 70°, 0.036
5: C1-C2-N4-C5 -178°; C2-N4-C5-C6 85°; N4-C5-C6-C7 174°; C5-C6-C7-C8 56°; C6-C7-C9-C10 177°, 0.058

**CC(=O)ON1CCC(C(=O)O)CC1**

1: C1-C2-O4-N5 176°; C2-O4-N5-C6 86°; C7-C8-C9-O10 -115°; C8-C9-O11-H22 -179°; O4 on N5 equatorial; C9 on C8 equatorial, 0.000
2: C1-C2-O4-N5 180°; C2-O4-N5-C6 121°; C7-C8-C9-O10 132°; C8-C9-O11-H22 -178°; O4 on N5 equatorial; C9 on C8 axial, 0.045
3: C1-C2-O4-N5 0°; C2-O4-N5-C6 121°; C7-C8-C9-O10 -9°; C8-C9-O11-H22 178°; O4 on N5 equatorial; C9 on C8 axial, 0.085
4: C1-C2-O4-N5 180°; C2-O4-N5-C6 122°; C7-C8-C9-O10 113°; C8-C9-O11-H22 179°; O4 on N5 axial; C9 on C8 equatorial, 0.101
5: C1-C2-O4-N5 1°; C2-O4-N5-C6 121°; C7-C8-C9-O10 123°; C8-C9-O11-H22 -180°; O4 on N5 axial; C9 on C8 equatorial, 0.124